Computed electron affinities of radicals (gas phase, 298.15 K, ±0.6 kcal/mol)

| radical | anion | electron affinity (kcal/mol) |
| --- | --- | --- |
| C#Cc1cccc2c1[N]C(OC)=C2 | C#Cc1cccc2cc(OC)[n-]c12 | 57.4 |
| C#Cc1cccc2cc(S([CH2])(=O)=O)[nH]c12 | C#Cc1cccc2cc(S([CH2-])(=O)=O)[nH]c12 | 61.1 |
| C=CC1=Cc2cccc(-c3ccccc3)c2[N]1 | C=Cc1cc2cccc(-c3ccccc3)c2[n-]1 | 62.5 |
| C#Cc1cccc2c1[N]C(SC)=C2 | C#Cc1cccc2cc(SC)[n-]c12 | 65.2 |
| [C]#Cc1cccc2cc(OC)[nH]c12 | [C-]#Cc1cccc2cc(OC)[nH]c12 | 71.9 |
| [C]#Cc1cccc2cc(SC)[nH]c12 | [C-]#Cc1cccc2cc(SC)[nH]c12 | 75.9 |
| C#Cc1cccc2c1[N]C(S(C)(=O)=O)=C2 | C#Cc1cccc2cc(S(C)(=O)=O)[n-]c12 | 78.3 |
| [C]#Cc1cccc2cc(S(C)(=O)=O)[nH]c12 | [C-]#Cc1cccc2cc(S(C)(=O)=O)[nH]c12 | 82.3 |